## Enthalpies of isomers of C6H4N6O3, calculated (gas phase, 298.15 K, machine-learned potential, ±1 kJ/mol)

isomer: enthalpy above the lowest of these (kJ/mol)
- O=[N+]([O-])/C(=C/c1nnc[nH]1)c1ncno1: 0
- O=[N+]([O-])/C(=C\c1nnc[nH]1)c1ncno1: 9